# Effects of one substituent (computed, gas phase, 298.15 K, from a machine-learned potential, ±2 kJ/mol)

## Bond dissociation enthalpy

substituent: molecule; product; bond dissociation enthalpy (kJ/mol)
- dimethylamino: CSCOc1cccc(N(C)C)c1; CSCOc1c[c]cc(N(C)C)c1 + [H]; 469.2
- methylthio: CSCOc1cccc(SC)c1; CSCOc1c[c]cc(SC)c1 + [H]; 469.8
- mercapto: CSCOc1cccc(S)c1; CSCOc1c[c]cc(S)c1 + [H]; 470.9
- formyl: CSCOc1cccc(C=O)c1; CSCOc1c[c]cc(C=O)c1 + [H]; 471.6
- chloro: CSCOc1cccc(Cl)c1; CSCOc1c[c]cc(Cl)c1 + [H]; 471.9
- fluoro: CSCOc1cccc(F)c1; CSCOc1c[c]cc(F)c1 + [H]; 472.4
- methoxycarbonyl: COC(=O)c1cccc(OCSC)c1; COC(=O)c1c[c]cc(OCSC)c1 + [H]; 472.5
- cyano: CSCOc1cccc(C#N)c1; CSCOc1c[c]cc(C#N)c1 + [H]; 474.1

- carbamoyl: NC(=O)c1cccc(C(=O)NC[N+](=O)[O-])c1; NC(=O)c1cccc(C(=O)[N]C[N+](=O)[O-])c1 + [H]; 459.0
- methoxy: COc1cccc(C(=O)NC[N+](=O)[O-])c1; COc1cccc(C(=O)[N]C[N+](=O)[O-])c1 + [H]; 459.6
- amino: Nc1cccc(C(=O)NC[N+](=O)[O-])c1; Nc1cccc(C(=O)[N]C[N+](=O)[O-])c1 + [H]; 459.6
- hydroxy: O=C(NC[N+](=O)[O-])c1cccc(O)c1; O=C([N]C[N+](=O)[O-])c1cccc(O)c1 + [H]; 459.9
- ethynyl: C#Cc1cccc(C(=O)NC[N+](=O)[O-])c1; C#Cc1cccc(C(=O)[N]C[N+](=O)[O-])c1 + [H]; 460.0
- aminomethyl: NCc1cccc(C(=O)NC[N+](=O)[O-])c1; NCc1cccc(C(=O)[N]C[N+](=O)[O-])c1 + [H]; 460.4
- carboxy: O=C(O)c1cccc(C(=O)NC[N+](=O)[O-])c1; O=C(O)c1cccc(C(=O)[N]C[N+](=O)[O-])c1 + [H]; 460.9
- acetoxy: CC(=O)Oc1cccc(C(=O)NC[N+](=O)[O-])c1; CC(=O)Oc1cccc(C(=O)[N]C[N+](=O)[O-])c1 + [H]; 462.0

## Proton affinity

substituent: molecule; product; proton affinity (kJ/mol)
- cyano: N#CCNC(=O)NCc1ccccc1; N#CCNC(=[OH+])NCc1ccccc1; 899.6
- methoxycarbonyl: COC(=O)CNC(=O)NCc1ccccc1; COC(=O)CNC(=[OH+])NCc1ccccc1; 933.9
- tert-butyl: CC(C)(C)CNC(=O)NCc1ccccc1; CC(C)(C)CNC(=[OH+])NCc1ccccc1; 939.5
- acetyl: CC(=O)CNC(=O)NCc1ccccc1; CC(=O)CNC(=[OH+])NCc1ccccc1; 947.0
- acetoxy: CC(=O)OCNC(=O)NCc1ccccc1; CC(=O)OCNC(=[OH+])NCc1ccccc1; 950.4
- carbamoyl: NC(=O)CNC(=O)NCc1ccccc1; NC(=O)CNC(=[OH+])NCc1ccccc1; 951.5
- hydroxymethyl: O=C(NCCO)NCc1ccccc1; OCCNC(=[OH+])NCc1ccccc1; 955.5
- acetamido: CC(=O)NCNC(=O)NCc1ccccc1; CC(=O)NCNC(=[OH+])NCc1ccccc1; 973.0